Calculated positions (bohr), molecules relaxed and distorted. Atoms in the order of the SMILES, hydrogens last

**C=C[C@@H](C=O)O/C=C/c1ccc(C(F)(F)F)cc1**

Relaxed:
{"atoms": ["C", "C", "C", "C", "O", "O", "C", "C", "C", "C", "C", "C", "C", "F", "F", "F", "C", "C", "H", "H", "H", "H", "H", "H", "H", "H", "H", "H", "H"],
 "positions": [[0.731, -1.319, 10.116], [-0.942, 0.073, 8.86], [-0.925, 0.452, 6.053], [-0.367, 3.238, 5.562], [-1.979, 4.839, 5.507], [0.985, -1.061, 4.965], [1.049, -1.136, 2.405], [-0.495, 0.046, 0.784], [-0.233, -0.17, -1.968], [-1.134, 1.79, -3.496], [-0.885, 1.695, -6.102], [0.273, -0.379, -7.226], [0.466, -0.514, -10.047], [-1.663, -1.411, -11.095], [0.872, 1.762, -11.074], [2.344, -2.026, -10.8], [1.149, -2.362, -5.743], [0.885, -2.261, -3.137], [0.616, -1.487, 12.145], [2.217, -2.325, 9.144], [-2.427, 1.085, 9.836], [-2.776, -0.006, 5.255], [1.663, 3.675, 5.352], [2.598, -2.31, 1.774], [-1.97, 1.295, 1.45], [-2.017, 3.412, -2.622], [-1.571, 3.232, -7.258], [2.02, -3.985, -6.622], [1.519, -3.844, -2.011]]}

0.0606 hartree higher:
{"atoms": ["C", "C", "C", "C", "O", "O", "C", "C", "C", "C", "C", "C", "C", "F", "F", "F", "C", "C", "H", "H", "H", "H", "H", "H", "H", "H", "H", "H", "H"],
 "positions": [[0.624, -1.282, 10.052], [-0.864, 0.151, 8.936], [-0.731, 0.436, 6.041], [-0.268, 3.247, 5.361], [-1.892, 4.866, 5.479], [0.985, -0.99, 4.926], [1.103, -1.141, 2.398], [-0.546, 0.156, 0.837], [-0.18, -0.122, -2.053], [-1.071, 1.864, -3.547], [-0.815, 1.659, -6.115], [0.316, -0.328, -7.187], [0.486, -0.566, -10.031], [-1.689, -1.435, -11.015], [1.037, 1.739, -11.111], [2.535, -1.935, -10.855], [1.163, -2.414, -5.832], [0.791, -2.323, -3.176], [0.659, -1.46, 12.053], [2.21, -2.214, 9.212], [-2.358, 1.125, 9.968], [-2.707, 0.024, 5.293], [1.743, 3.639, 5.232], [2.603, -2.385, 1.966], [-1.954, 1.242, 1.353], [-1.909, 3.396, -2.721], [-1.601, 3.262, -7.282], [2.079, -4.05, -6.582], [1.528, -3.85, -2.088]]}

**CC(C)CSCCCO**

0.0142 hartree higher:
{"atoms": ["C", "C", "C", "C", "S", "C", "C", "C", "O", "H", "H", "H", "H", "H", "H", "H", "H", "H", "H", "H", "H", "H", "H", "H", "H"],
 "positions": [[3.411, -4.009, 0.969], [1.316, -2.251, 1.776], [-0.2, -3.414, 4.092], [-0.574, -2.031, -0.52], [-3.207, -0.018, -0.064], [-1.747, 2.984, 0.664], [-0.044, 4.069, -1.345], [-1.235, 4.576, -3.92], [-1.565, 2.307, -5.343], [4.464, -3.195, -0.703], [2.766, -5.91, 0.45], [4.814, -4.222, 2.579], [2.028, -0.443, 2.199], [1.107, -3.566, 5.637], [-1.818, -2.255, 4.602], [-0.922, -5.306, 3.589], [0.467, -1.391, -2.116], [-1.308, -3.881, -1.035], [-0.759, 2.73, 2.495], [-3.341, 4.213, 0.976], [0.704, 5.783, -0.613], [1.662, 2.787, -1.641], [-3.007, 5.48, -3.606], [0.032, 5.795, -4.969], [-2.682, 1.193, -4.361]]}

Relaxed:
{"atoms": ["C", "C", "C", "C", "S", "C", "C", "C", "O", "H", "H", "H", "H", "H", "H", "H", "H", "H", "H", "H", "H", "H", "H", "H", "H"],
 "positions": [[3.439, -3.993, 1.021], [1.201, -2.33, 1.757], [-0.168, -3.411, 4.043], [-0.54, -2.05, -0.522], [-3.271, -0.037, -0.082], [-1.787, 2.96, 0.67], [-0.013, 4.038, -1.326], [-1.237, 4.518, -3.884], [-1.571, 2.299, -5.344], [4.451, -3.216, -0.595], [2.791, -5.885, 0.516], [4.765, -4.174, 2.586], [1.934, -0.461, 2.248], [1.111, -3.565, 5.65], [-1.768, -2.241, 4.589], [-0.881, -5.3, 3.618], [0.515, -1.382, -2.161], [-1.343, -3.888, -1.017], [-0.823, 2.781, 2.48], [-3.381, 4.238, 0.957], [0.708, 5.833, -0.599], [1.62, 2.806, -1.593], [-3.045, 5.498, -3.615], [-0.029, 5.746, -5.006], [-2.685, 1.213, -4.395]]}

**O=C(CCl)OCC(F)F**

0.0216 hartree higher:
{"atoms": ["O", "C", "C", "Cl", "O", "C", "C", "F", "F", "H", "H", "H", "H", "H"],
 "positions": [[-0.908, -2.785, -1.206], [-0.722, -1.614, 0.982], [-0.63, -2.91, 3.376], [-0.611, -6.23, 3.237], [-0.626, 0.811, 1.057], [-0.791, 2.22, -1.237], [1.707, 2.233, -2.615], [3.499, 3.325, -1.149], [1.428, 3.678, -4.712], [1.065, -2.268, 4.337], [-2.264, -2.297, 4.457], [-2.239, 1.434, -2.465], [-1.258, 4.144, -0.691], [2.365, 0.369, -3.174]]}

Relaxed:
{"atoms": ["O", "C", "C", "Cl", "O", "C", "C", "F", "F", "H", "H", "H", "H", "H"],
 "positions": [[-0.908, -2.785, -1.206], [-0.739, -1.721, 0.784], [-0.63, -2.91, 3.376], [-0.611, -6.23, 3.237], [-0.626, 0.811, 1.057], [-0.791, 2.22, -1.237], [1.707, 2.233, -2.615], [3.499, 3.325, -1.149], [1.428, 3.678, -4.712], [1.065, -2.268, 4.337], [-2.264, -2.297, 4.457], [-2.239, 1.434, -2.465], [-1.258, 4.144, -0.691], [2.365, 0.369, -3.174]]}

**CP(C)CC(=O)/N=C\Br**

Relaxed:
{"atoms": ["C", "P", "C", "C", "C", "O", "N", "C", "Br", "H", "H", "H", "H", "H", "H", "H", "H", "H"],
 "positions": [[-1.304, -3.469, 0.787], [-0.348, -1.078, 3.111], [-3.234, 0.831, 3.186], [1.739, 1.0, 1.166], [0.676, 1.642, -1.368], [-0.884, 3.252, -1.764], [1.467, 0.003, -3.347], [3.244, 0.537, -4.801], [5.274, 3.523, -4.615], [-2.205, -2.665, -0.879], [0.333, -4.568, 0.196], [-2.624, -4.748, 1.716], [-2.944, 2.479, 4.386], [-3.822, 1.461, 1.316], [-4.727, -0.312, 4.025], [3.562, 0.058, 0.987], [1.979, 2.743, 2.234], [3.822, -0.683, -6.335]]}

0.0135 hartree higher:
{"atoms": ["C", "P", "C", "C", "C", "O", "N", "C", "Br", "H", "H", "H", "H", "H", "H", "H", "H", "H"],
 "positions": [[-1.304, -3.469, 0.787], [-0.348, -1.078, 3.111], [-3.234, 0.831, 3.186], [1.739, 1.0, 1.166], [0.676, 1.642, -1.368], [-0.884, 3.252, -1.764], [1.467, 0.003, -3.347], [3.244, 0.537, -4.801], [5.274, 3.523, -4.615], [-2.205, -2.665, -0.879], [0.333, -4.568, 0.196], [-2.624, -4.748, 1.716], [-2.944, 2.479, 4.386], [-3.822, 1.461, 1.316], [-4.727, -0.312, 4.025], [3.342, 0.171, 1.009], [1.979, 2.743, 2.234], [3.822, -0.683, -6.335]]}

**C=CC/N=C/C=C\c1ccc(OC)cc1**

0.0186 hartree higher:
{"atoms": ["C", "C", "C", "N", "C", "C", "C", "C", "C", "C", "C", "O", "C", "C", "C", "H", "H", "H", "H", "H", "H", "H", "H", "H", "H", "H", "H", "H", "H", "H"],
 "positions": [[-5.665, 5.631, -4.597], [-4.729, 6.849, -2.596], [-4.443, 5.578, 0.143], [-5.403, 2.919, 0.083], [-3.783, 1.298, 0.628], [-4.592, -1.338, 0.813], [-3.054, -3.31, 1.216], [-0.297, -3.269, 1.21], [1.131, -1.875, -0.448], [3.74, -1.898, -0.319], [4.967, -3.373, 1.37], [7.536, -3.533, 1.626], [9.06, -2.055, -0.051], [3.565, -4.894, 2.958], [0.947, -4.819, 2.923], [-6.291, 3.673, -4.492], [-5.781, 6.601, -6.322], [-4.253, 8.799, -2.643], [-5.582, 6.723, 1.425], [-2.502, 5.735, 0.601], [-1.816, 1.746, 1.006], [-6.662, -1.561, 0.789], [-4.002, -5.075, 1.405], [0.197, -0.666, -1.906], [4.869, -0.85, -1.673], [8.711, -2.624, -2.043], [8.609, -0.055, 0.189], [10.996, -2.393, 0.442], [4.635, -6.019, 4.35], [-0.152, -6.063, 4.208]]}

Relaxed:
{"atoms": ["C", "C", "C", "N", "C", "C", "C", "C", "C", "C", "C", "O", "C", "C", "C", "H", "H", "H", "H", "H", "H", "H", "H", "H", "H", "H", "H", "H", "H", "H"],
 "positions": [[-5.623, 5.652, -4.586], [-4.751, 6.817, -2.535], [-4.46, 5.622, 0.022], [-5.419, 3.062, 0.089], [-3.83, 1.33, 0.625], [-4.629, -1.295, 0.819], [-3.089, -3.289, 1.161], [-0.314, -3.287, 1.187], [1.131, -1.855, -0.484], [3.763, -1.891, -0.409], [4.991, -3.394, 1.365], [7.538, -3.567, 1.612], [9.023, -2.089, -0.049], [3.574, -4.886, 3.021], [0.968, -4.842, 2.909], [-6.222, 3.701, -4.515], [-5.772, 6.642, -6.363], [-4.177, 8.781, -2.645], [-5.534, 6.736, 1.39], [-2.464, 5.72, 0.593], [-1.85, 1.771, 1.02], [-6.653, -1.587, 0.772], [-3.969, -5.111, 1.481], [0.2, -0.733, -1.914], [4.813, -0.767, -1.75], [8.706, -2.63, -2.013], [8.621, -0.079, 0.181], [10.974, -2.457, 0.456], [4.562, -6.064, 4.363], [-0.11, -6.013, 4.194]]}

**C[C@@H](Cl)CCl**

Relaxed:
{"atoms": ["C", "C", "Cl", "C", "Cl", "H", "H", "H", "H", "H", "H"],
 "positions": [[0.785, -1.764, 1.531], [0.109, 0.878, 0.681], [2.869, 2.854, 0.803], [-0.852, 1.024, -2.011], [-3.806, -0.583, -2.292], [1.522, -1.73, 3.447], [-0.891, -2.956, 1.48], [2.216, -2.567, 0.29], [-1.253, 1.746, 1.952], [-1.169, 2.969, -2.573], [0.467, 0.13, -3.306]]}

0.0483 hartree higher:
{"atoms": ["C", "C", "Cl", "C", "Cl", "H", "H", "H", "H", "H", "H"],
 "positions": [[0.82, -1.778, 1.429], [0.234, 1.015, 0.612], [2.986, 2.834, 0.775], [-0.938, 0.694, -2.055], [-3.884, -0.933, -2.218], [1.607, -1.875, 3.386], [-0.682, -2.774, 1.71], [2.246, -2.598, 0.208], [-1.383, 1.631, 1.999], [-1.207, 2.921, -2.518], [0.47, 0.057, -3.305]]}

**COC(=O)/C=C\Cc1ccc(C#N)cc1**

Relaxed:
{"atoms": ["C", "O", "C", "O", "C", "C", "C", "C", "C", "C", "C", "C", "N", "C", "C", "H", "H", "H", "H", "H", "H", "H", "H", "H", "H", "H"],
 "positions": [[-3.385, 1.989, 8.152], [-1.315, 0.474, 7.29], [-0.625, 0.902, 4.888], [-1.665, 2.438, 3.55], [1.493, -0.773, 4.182], [2.909, -0.519, 2.102], [2.698, 1.466, 0.088], [1.507, 0.36, -2.259], [-1.12, 0.204, -2.447], [-2.241, -0.87, -4.558], [-0.733, -1.81, -6.509], [-1.885, -2.927, -8.693], [-2.817, -3.834, -10.454], [1.894, -1.661, -6.34], [2.994, -0.579, -4.22], [-2.901, 3.983, 8.049], [-5.05, 1.643, 6.997], [-3.713, 1.419, 10.089], [1.88, -2.288, 5.493], [4.375, -1.921, 1.805], [4.593, 2.136, -0.371], [1.577, 3.05, 0.755], [-2.271, 0.935, -0.925], [-4.274, -0.985, -4.711], [3.047, -2.386, -7.86], [5.032, -0.453, -4.095]]}

0.0881 hartree higher:
{"atoms": ["C", "O", "C", "O", "C", "C", "C", "C", "C", "C", "C", "C", "N", "C", "C", "H", "H", "H", "H", "H", "H", "H", "H", "H", "H", "H"],
 "positions": [[-3.346, 2.034, 8.144], [-1.376, 0.374, 7.489], [-0.609, 0.929, 4.829], [-1.806, 2.395, 3.678], [1.504, -0.793, 4.148], [2.898, -0.616, 2.069], [2.623, 1.521, 0.147], [1.626, 0.397, -2.303], [-1.024, 0.078, -2.44], [-2.27, -0.983, -4.537], [-0.716, -1.814, -6.477], [-2.044, -2.922, -8.723], [-2.723, -3.779, -10.4], [1.893, -1.7, -6.408], [2.896, -0.554, -4.235], [-2.897, 3.999, 7.997], [-5.043, 1.749, 6.848], [-3.646, 1.283, 10.015], [2.02, -2.321, 5.466], [4.285, -2.11, 1.719], [4.586, 2.12, -0.385], [1.66, 3.045, 0.766], [-2.311, 0.806, -0.884], [-4.155, -0.926, -4.755], [3.007, -2.383, -7.78], [5.14, -0.306, -4.156]]}